Computed conformers (isolated molecules, atoms numbered as in the SMILES, hydrogens last, from a machine-learned potential, ±0.4 kJ/mol)

**O=C(N[C@@H]1C[C@H]2CCCC[C@@H]2N1)[C@@H]1CCc2oncc2C1**

conformer	shape	energy above the lowest (kJ/mol)
1	O1-C2-N3-C4 3°; C2-N3-C4-C5 -78°; O1-C2-C13-C14 72°; C5 on C6 equatorial; N12 on C11 equatorial	0.00
2	O1-C2-N3-C4 4°; C2-N3-C4-C5 -80°; O1-C2-C13-C14 65°; C5 on C6 equatorial; N12 on C11 equatorial	0.20
3	O1-C2-N3-C4 1°; C2-N3-C4-C5 -76°; O1-C2-C13-C14 -167°; C5 on C6 equatorial; N12 on C11 equatorial	5.03
4	O1-C2-N3-C4 10°; C2-N3-C4-C5 -172°; O1-C2-C13-C14 56°; C5 on C6 equatorial; N12 on C11 equatorial	5.51
5	O1-C2-N3-C4 13°; C2-N3-C4-C5 -176°; O1-C2-C13-C14 42°; C5 on C6 equatorial; N12 on C11 equatorial	6.03

**Sc1ccc2ccc(Cl)cc2n1**

conformer	shape	energy above the lowest (kJ/mol)
1	H13-S1-C2-C3 180°	0.00
2	H13-S1-C2-C3 -2°	4.65

**CC(=O)C[C@@H](O)CC(=O)CC(C)(C)C**

conformer	shape	energy above the lowest (kJ/mol)
1	C1-C2-C4-C5 168°; C2-C4-C5-O6 60°; C4-C5-O6-H21 -59°; C4-C5-C7-C8 -65°; C5-C7-C8-O9 80°; hydrogen bond O6-H···O3 2.01 Å	0.00
2	C1-C2-C4-C5 97°; C2-C4-C5-O6 -59°; C4-C5-O6-H21 -177°; C4-C5-C7-C8 179°; C5-C7-C8-O9 11°; hydrogen bond O6-H···O9 2.02 Å	0.23
3	C1-C2-C4-C5 170°; C2-C4-C5-O6 61°; C4-C5-O6-H21 -62°; C4-C5-C7-C8 71°; C5-C7-C8-O9 -4°; hydrogen bond O6-H···O3 2.05 Å	0.39
4	C1-C2-C4-C5 170°; C2-C4-C5-O6 61°; C4-C5-O6-H21 -63°; C4-C5-C7-C8 176°; C5-C7-C8-O9 -74°; hydrogen bond O6-H···O3 2.05 Å	1.75
5	C1-C2-C4-C5 -179°; C2-C4-C5-O6 169°; C4-C5-O6-H21 69°; C4-C5-C7-C8 -62°; C5-C7-C8-O9 -17°; hydrogen bond O6-H···O9 2.08 Å	4.44

**CC(=O)[C@@H]1NC[C@@H](C(F)F)N[C@]2(C#N)CCCCC[C@@H]12**

conformer	shape	energy above the lowest (kJ/mol)
1	C1-C2-C4-N5 -78°; C6-C7-C8-F9 -62°	0.00
2	C1-C2-C4-N5 -79°; C6-C7-C8-F9 180°	9.82
3	C1-C2-C4-N5 -85°; C6-C7-C8-F9 -62°	11.20
4	C1-C2-C4-N5 -90°; C6-C7-C8-F9 -48°	18.49
5	C1-C2-C4-N5 -164°; C6-C7-C8-F9 -178°	18.66

**CC(=O)/C=N\COC(F)(F)F**

conformer	shape	energy above the lowest (kJ/mol)
1	C1-C2-C4-N5 176°; C4-N5-C6-O7 -179°; N5-C6-O7-C8 92°; C6-O7-C8-F9 -56°	0.00
2	C1-C2-C4-N5 171°; C4-N5-C6-O7 -175°; N5-C6-O7-C8 92°; C6-O7-C8-F9 -174°	0.13
3	C1-C2-C4-N5 179°; C4-N5-C6-O7 -179°; N5-C6-O7-C8 174°; C6-O7-C8-F9 178°	1.41

**CP(C)c1c2c(nc3cccnc13)CC2**

conformer	shape	energy above the lowest (kJ/mol)
1	C1-P2-C4-C5 118°	0.00
2	C1-P2-C4-C5 -129°	7.24